Bond dissociation enthalpy by substituent (computed, isolated molecules, 298.15 K, ±2 kJ/mol):

| substituent | molecule | product | bond dissociation enthalpy (kJ/mol) |
| --- | --- | --- | --- |
| fluoro | CN(C)CNC(=O)C(N)F | CN(C)C[NH] + NC(F)[C]=O | 416 |
| cyclopropyl | CN(C)CNC(=O)C(N)C1CC1 | CN(C)C[NH] + NC([C]=O)C1CC1 | 409 |
| nitro | CN(C)CNC(=O)C(N)[N+](=O)[O-] | CN(C)C[NH] + NC([C]=O)[N+](=O)[O-] | 426 |
| methyl | CC(N)C(=O)NCN(C)C | CC(N)[C]=O + CN(C)C[NH] | 413 |
| hydroxy | CN(C)CNC(=O)C(N)O | CN(C)C[NH] + NC(O)[C]=O | 435 |
| methylsulfonyl | CN(C)CNC(=O)C(N)S(C)(=O)=O | CN(C)C[NH] + CS(=O)(=O)C(N)[C]=O | 435 |
| allyl | C=CCC(N)C(=O)NCN(C)C | C=CCC(N)[C]=O + CN(C)C[NH] | 417 |
| hydroxymethyl | CN(C)CNC(=O)C(N)CO | CN(C)C[NH] + NC([C]=O)CO | 420 |
| acetyl | CC(=O)C(N)C(=O)NCN(C)C | CC(=O)C(N)[C]=O + CN(C)C[NH] | 431 |
| carbamoyl | CN(C)CNC(=O)C(N)C(N)=O | CN(C)C[NH] + NC(=O)C(N)[C]=O | 442 |
| carboxy | CN(C)CNC(=O)C(N)C(=O)O | CN(C)C[NH] + NC([C]=O)C(=O)O | 440 |
| cyano | CN(C)CNC(=O)C(N)C#N | CN(C)C[NH] + N#CC(N)[C]=O | 423 |